# Electron affinities of radicals, computed (gas phase, 298.15 K, from a machine-learned potential, ±0.03 eV)

radical	anion	electron affinity (eV)
O=C(O)[CH]OC(=O)c1cccc(S)c1	O=C(O)[CH-]OC(=O)c1cccc(S)c1	2.086
O=C(O)COC(=O)c1cccc([S])c1	O=C(O)COC(=O)c1cccc([S-])c1	2.814
CC(C)(CC1CC1)C([O])=O	CC(C)(CC1CC1)C(=O)[O-]	3.434
[O]C(=O)COC(=O)c1cccc(S)c1	O=C([O-])COC(=O)c1cccc(S)c1	3.983